# Conformers (computed, isolated molecules, atoms numbered as in the SMILES, hydrogens last, ±0.1 kcal/mol)

## FC/C=C\C=C\C(F)(F)F

| conformer | shape | relative energy (kcal/mol) |
| --- | --- | --- |
| 1 | F1-C2-C3-C4 -132°; C3-C4-C5-C6 -179°; C5-C6-C7-F8 -122° | 0.00 |
| 2 | F1-C2-C3-C4 144°; C3-C4-C5-C6 37°; C5-C6-C7-F8 123° | 2.10 |
| 3 | F1-C2-C3-C4 -11°; C3-C4-C5-C6 -45°; C5-C6-C7-F8 -121° | 5.15 |

## FC/C=C/C=C\C(F)F

| conformer | shape | relative energy (kcal/mol) |
| --- | --- | --- |
| 1 | F1-C2-C3-C4 0°; C3-C4-C5-C6 180°; C5-C6-C7-F8 -123° | 0.00 |
| 2 | F1-C2-C3-C4 124°; C3-C4-C5-C6 -179°; C5-C6-C7-F8 141° | 1.36 |
| 3 | F1-C2-C3-C4 -125°; C3-C4-C5-C6 179°; C5-C6-C7-F8 18° | 1.53 |
| 4 | F1-C2-C3-C4 3°; C3-C4-C5-C6 42°; C5-C6-C7-F8 -97° | 1.67 |
| 5 | F1-C2-C3-C4 -120°; C3-C4-C5-C6 41°; C5-C6-C7-F8 145° | 2.21 |